**Isomers of C8H11NO3 (calculated, isolated molecules, 298.15 K, from a machine-learned potential, ±0.9 kJ/mol)**

isomer: relative enthalpy (kJ/mol)
C=CCCC(=O)/N=C/CC(=O)O: 0
C=CCCC(=O)/N=C\CC(=O)O: 1